**Conformers, calculated (gas phase, atoms numbered as in the SMILES, hydrogens last, ±0.1 kcal/mol)**

CN(C)/C(=C/C(F)(F)F)C1CC1:

{"conformer": "1", "shape": "C1-N2-C4-C5 -1°; C4-C5-C6-F7 -81°; N2-C4-C10-C11 -112°", "delta_e_kcal_per_mol": 0.00}
{"conformer": "2", "shape": "C1-N2-C4-C5 -3°; C4-C5-C6-F7 150°; N2-C4-C10-C11 -149°", "delta_e_kcal_per_mol": 1.70}
{"conformer": "3", "shape": "C1-N2-C4-C5 8°; C4-C5-C6-F7 12°; N2-C4-C10-C11 24°", "delta_e_kcal_per_mol": 1.76}

CN(C)/C(=C\C(F)(F)F)C1CC1:

{"conformer": "1", "shape": "C1-N2-C4-C5 160°; C4-C5-C6-F7 92°; N2-C4-C10-C11 94°", "delta_e_kcal_per_mol": 0.00}
{"conformer": "2", "shape": "C1-N2-C4-C5 9°; C4-C5-C6-F7 39°; N2-C4-C10-C11 130°", "delta_e_kcal_per_mol": 0.64}

CN(C)/C(=C/C(F)F)C1CC1:

{"conformer": "1", "shape": "C1-N2-C4-C5 1°; C4-C5-C6-F7 136°; N2-C4-C9-C10 -49°", "delta_e_kcal_per_mol": 0.00}
{"conformer": "2", "shape": "C1-N2-C4-C5 -135°; C4-C5-C6-F7 78°; N2-C4-C9-C10 39°", "delta_e_kcal_per_mol": 2.50}

CN(C)/C(=C/CCl)C1CC1:

{"conformer": "1", "shape": "C1-N2-C4-C5 -1°; C4-C5-C6-Cl7 -105°; N2-C4-C8-C9 -46°", "delta_e_kcal_per_mol": 0.00}
{"conformer": "2", "shape": "C1-N2-C4-C5 -131°; C4-C5-C6-Cl7 -87°; N2-C4-C8-C9 36°", "delta_e_kcal_per_mol": 0.74}

CN(C)/C(=C\CCl)C1CC1:

{"conformer": "1", "shape": "C1-N2-C4-C5 152°; C4-C5-C6-Cl7 106°; N2-C4-C8-C9 91°", "delta_e_kcal_per_mol": 0.00}
{"conformer": "2", "shape": "C1-N2-C4-C5 154°; C4-C5-C6-Cl7 107°; N2-C4-C8-C9 -78°", "delta_e_kcal_per_mol": 0.40}
{"conformer": "3", "shape": "C1-N2-C4-C5 154°; C4-C5-C6-Cl7 -130°; N2-C4-C8-C9 162°", "delta_e_kcal_per_mol": 0.49}

CN(C)/C(=C\[N+](=O)[O-])C1CC1:

{"conformer": "1", "shape": "C1-N2-C4-C5 -164°; C4-C5-N6-O7 17°; N2-C4-C9-C10 -167°", "delta_e_kcal_per_mol": 0.00}
{"conformer": "2", "shape": "C1-N2-C4-C5 20°; C4-C5-N6-O7 -165°; N2-C4-C9-C10 54°", "delta_e_kcal_per_mol": 1.40}